Electron affinities of radicals (calculated, isolated molecules, 298.15 K, ±0.5 kcal/mol)

{"radical": "N#CCCOC([O])=O", "anion": "N#CCCOC(=O)[O-]", "electron_affinity_kcal_per_mol": 97.4}